Isomers (calculated, gas phase, 298.15 K)

**C13H14N2O (±3 kJ/mol)**

| isomer | enthalpy above the lowest of these (kJ/mol) |
| --- | --- |
| CN(C)c1ccc2cccc(C(N)=O)c2c1 | 0.0 |
| CCc1cc([C@H](O)c2ccccc2)ncn1 | 40.5 |
| CC(=O)Nc1cccc2cc(C3CC3)[nH]c12 | 42.8 |
| CC(=O)Nc1cc2cccc(C3CC3)c2[nH]1 | 44.6 |
| C=C(C)CC(=O)NCc1ccc(C#N)cc1 | 62.7 |
| CC(C)C[C@](O)(C#N)c1ccc(C#N)cc1 | 95.2 |
| C=C(Oc1ccc(N)[nH]1)c1cccc(C)c1 | 145.8 |
| C=C(CO/C=C\CN)c1ccc(C#N)cc1 | 223.5 |

**C8H12N3O3P (±1 kJ/mol)**

| isomer | enthalpy above the lowest of these (kJ/mol) |
| --- | --- |
| COC(=O)/C(=N/O)c1[nH]ncc1P(C)C | 0.0 |
| COC(=O)/C(=N\O)c1[nH]ncc1P(C)C | 3.3 |

**C6H10BF3O3 (±1 kJ/mol)**

| isomer | enthalpy above the lowest of these (kJ/mol) |
| --- | --- |
| OB(O)[C@H]1CCC[C@@H]1OC(F)(F)F | 0.0 |
| OB(O)[C@H]1CCC[C@H]1OC(F)(F)F | 10.4 |

**C7H13NO3 (±2 kJ/mol)**

| isomer | enthalpy above the lowest of these (kJ/mol) |
| --- | --- |
| CN(/C=C/C(=O)O)CCCO | 0.0 |
| CN(C)/C=C/[C@H](O)CC(=O)O | 12.0 |
| CN(C)[C@H](O)/C=C\CC(=O)O | 17.8 |
| COCN(C)/C=C/CC(=O)O | 51.3 |
| COC(=O)[C@H](O)/C=C/N(C)C | 65.4 |
| COCN(C)/C=C/C(=O)OC | 67.0 |
| CC(=O)O/C=C/N(C)CCO | 67.5 |
| CC(C)(C)[C@H](O)/C=C/[N+](=O)[O-] | 278.9 |

**C11H17NO (±2 kJ/mol)**

| isomer | enthalpy above the lowest of these (kJ/mol) |
| --- | --- |
| CC(C)c1cccc(N)c1CCO | 0.0 |
| CC(C)(C)[C@H]1CCc2oncc2C1 | 110.5 |

**C14H15Cl (±1 kJ/mol)**

| isomer | enthalpy above the lowest of these (kJ/mol) |
| --- | --- |
| C=CC/C(=C\c1ccc(Cl)cc1)C1CC1 | 0.0 |
| C=CC/C(=C/c1ccc(Cl)cc1)C1CC1 | 2.1 |

**C11H13NOS (±3 kJ/mol)**

| isomer | enthalpy above the lowest of these (kJ/mol) |
| --- | --- |
| Nc1ccc([C@H]2CC[C@@H](S)C2=O)cc1 | 0.0 |
| C=Cc1cccc(NC(=O)CSC)c1 | 20.6 |
| CS[C@H]1C(=O)N[C@@H]1c1ccc(C)cc1 | 34.2 |
| CS[C@H](C=O)/C=C/c1ccc(N)cc1 | 82.9 |
| C=C/C=C(\C(=O)N(C)C)c1cccs1 | 112.9 |
| Cc1ccc(/C=C/C=N/[S@](C)=O)cc1 | 129.1 |
| COc1ccc(/C=C/C=N/SC)cc1 | 159.1 |
| CC#CCN(C)C(=O)Cc1cccs1 | 183.5 |
| C[S@](=O)CC=C=Cc1ccc(N)cc1 | 218.5 |
| C[S@](=O)C1=C[C@H](c2ccc(N)cc2)C1 | 223.2 |
| C[S@](=O)C=C=CCc1ccc(N)cc1 | 232.3 |
| CC#CC/N=C(\Cc1cccs1)OC | 256.5 |

**C12H17FN2 (±1 kJ/mol)**

| isomer | enthalpy above the lowest of these (kJ/mol) |
| --- | --- |
| CN(C)CN(C)/C=C/c1ccc(F)cc1 | 0.0 |
| CN(C)CN(C)/C=C\c1ccc(F)cc1 | 19.0 |